## Computed reaction thermochemistry (gas phase, 298.15 K, machine-learned potential, ±2 kJ/mol)

reaction: type; ΔH (kJ/mol)
CC(=S)OCBr + ammonia, N -> CC(=S)OCN + hydrogen bromide, Br: exchange of bromine for amino; -19
CC(=S)OCBr + chlorine, ClCl -> CC(=S)OC(Cl)Br + hydrogen chloride, Cl: chlorination of a saturated carbon; -104
CC(=S)OCC#N + methane, C -> acetonitrile, CC#N + COC(C)=S: exchange of groups with methane; -13
CC(=S)OCC#N + chlorine, ClCl -> N#CCOC(=S)CCl + hydrogen chloride, Cl: chlorination of a saturated carbon; -96
CC(=S)OCC(=O)O + methane, C -> CCOC(C)=S + formic acid, O=CO: exchange of groups with methane; 21
CC(=S)OCC(=O)O + chlorine, ClCl -> CC(=S)OC(Cl)C(=O)O + hydrogen chloride, Cl: chlorination of a saturated carbon; -103
CC(=S)OCC(C)(C)C + chlorine, ClCl -> CC(=S)OCC(C)(C)CCl + hydrogen chloride, Cl: chlorination of a saturated carbon; -120
CC(=S)OCC(C)(C)C + methane, C -> ethane, CC + CC(C)(C)COC=S: exchange of groups with methane; 37
CC(=S)OCC(C)C + chlorine, ClCl -> CC(=S)OC(Cl)C(C)C + hydrogen chloride, Cl: chlorination of a saturated carbon; -125
CC(=S)OCC(C)C + methane, C -> propane, CCC + CCOC(C)=S: exchange of groups with methane; 19
CC(=S)OCC(N)=O + methane, C -> acetamide, CC(N)=O + COC(C)=S: exchange of groups with methane; 13
CC(=S)OCC(N)=O + methane, C -> CCOC(C)=S + formamide, NC=O: exchange of groups with methane; 25
CC(=S)OCC1CCC1 + hydrogen, [H][H] -> CCC(C)COC(C)=S: opening of the four-membered ring with hydrogen; -148
CC(=S)OCC1CCC1 + hydrogen, [H][H] -> CCCCCOC(C)=S: opening of the four-membered ring with hydrogen; -143
CC(=S)OCC1CO1 + water, O -> CC(=S)OCC(O)CO: opening of the epoxide with water; -96
CC(=S)OCC1CO1 + methane, C -> ethane, CC + S=COCC1CO1: exchange of groups with methane; 38